Enthalpies of homolysis (computed, gas phase, 298.15 K, ±2 kJ/mol)

**SC1CC(C2CC2)CO1**

| bond | radicals formed | enthalpy of homolysis (kJ/mol) |
| --- | --- | --- |
| C-S | [SH] + [CH]1CC(C2CC2)CO1 | 299 |
| C-C | SC1C[CH]CO1 + [CH]1CC1 | 405 |
| S-H | [S]C1CC(C2CC2)CO1 + [H] | 367 |
| C-H | S[C]1CC(C2CC2)CO1 + [H] | 385 |
| C-H | SC1[CH]C(C2CC2)CO1 + [H] | 408 |
| C-H | SC1C[C](C2CC2)CO1 + [H] | 396 |
| C-H | SC1CC([C]2CC2)CO1 + [H] | 446 |
| C-H | SC1CC(C2[CH]C2)CO1 + [H] | 455 |
| C-H | SC1CC(C2CC2)[CH]O1 + [H] | 396 |

**SC1CC(Cc2ccccc2)CO1**

| bond | radicals formed | enthalpy of homolysis (kJ/mol) |
| --- | --- | --- |
| C-S | [SH] + [CH]1CC(Cc2ccccc2)CO1 | 299 |
| C-C | SC1C[CH]CO1 + [CH2]c1ccccc1 | 318 |
| C-C | [CH2]C1COC(S)C1 + [c]1ccccc1 | 431 |
| S-H | [S]C1CC(Cc2ccccc2)CO1 + [H] | 367 |
| C-H | S[C]1CC(Cc2ccccc2)CO1 + [H] | 385 |
| C-H | SC1[CH]C(Cc2ccccc2)CO1 + [H] | 409 |
| C-H | SC1C[C](Cc2ccccc2)CO1 + [H] | 405 |
| C-H | SC1CC([CH]c2ccccc2)CO1 + [H] | 370 |
| C-H | SC1CC(Cc2[c]cccc2)CO1 + [H] | 470 |
| C-H | SC1CC(Cc2c[c]ccc2)CO1 + [H] | 471 |
| C-H | SC1CC(Cc2cc[c]cc2)CO1 + [H] | 473 |
| C-H | SC1CC(Cc2ccccc2)[CH]O1 + [H] | 397 |

**SC1CC(Cl)CO1**

| bond | radicals formed | enthalpy of homolysis (kJ/mol) |
| --- | --- | --- |
| C-S | [SH] + ClC1C[CH]OC1 | 298 |
| C-Cl | SC1C[CH]CO1 + [Cl] | 344 |
| S-H | [S]C1CC(Cl)CO1 + [H] | 369 |
| C-H | S[C]1CC(Cl)CO1 + [H] | 388 |
| C-H | SC1[CH]C(Cl)CO1 + [H] | 406 |
| C-H | SC1C[C](Cl)CO1 + [H] | 404 |
| C-H | SC1CC(Cl)[CH]O1 + [H] | 385 |

**SC1CC(c2ccccc2)CO1**

| bond | radicals formed | enthalpy of homolysis (kJ/mol) |
| --- | --- | --- |
| C-S | [SH] + [CH]1CC(c2ccccc2)CO1 | 299 |
| C-C | SC1C[CH]CO1 + [c]1ccccc1 | 420 |
| S-H | [S]C1CC(c2ccccc2)CO1 + [H] | 366 |
| C-H | S[C]1CC(c2ccccc2)CO1 + [H] | 385 |
| C-H | SC1[CH]C(c2ccccc2)CO1 + [H] | 408 |
| C-H | SC1C[C](c2ccccc2)CO1 + [H] | 355 |
| C-H | SC1CC(c2[c]cccc2)CO1 + [H] | 469 |
| C-H | SC1CC(c2c[c]ccc2)CO1 + [H] | 471 |
| C-H | SC1CC(c2cc[c]cc2)CO1 + [H] | 473 |
| C-H | SC1CC(c2ccccc2)[CH]O1 + [H] | 395 |

**SC1COC(C2CC2)C1**

| bond | radicals formed | enthalpy of homolysis (kJ/mol) |
| --- | --- | --- |
| C-S | [SH] + [CH]1COC(C2CC2)C1 | 304 |
| C-C | SC1C[CH]OC1 + [CH]1CC1 | 397 |
| S-H | [S]C1COC(C2CC2)C1 + [H] | 367 |
| C-H | S[C]1COC(C2CC2)C1 + [H] | 388 |
| C-H | SC1[CH]OC(C2CC2)C1 + [H] | 384 |
| C-H | SC1CO[C](C2CC2)C1 + [H] | 384 |
| C-H | SC1COC([C]2CC2)C1 + [H] | 448 |
| C-H | SC1COC(C2[CH]C2)C1 + [H] | 457 |
| C-H | SC1[CH]C(C2CC2)OC1 + [H] | 415 |

**SC1COC(Cl)C1**

| bond | radicals formed | enthalpy of homolysis (kJ/mol) |
| --- | --- | --- |
| C-S | [SH] + ClC1C[CH]CO1 | 302 |
| C-Cl | SC1C[CH]OC1 + [Cl] | 347 |
| S-H | [S]C1COC(Cl)C1 + [H] | 366 |
| C-H | S[C]1COC(Cl)C1 + [H] | 389 |
| C-H | SC1[CH]OC(Cl)C1 + [H] | 396 |
| C-H | SC1CO[C](Cl)C1 + [H] | 403 |
| C-H | SC1[CH]C(Cl)OC1 + [H] | 404 |

**SC1COC(S)C1**

| bond | radicals formed | enthalpy of homolysis (kJ/mol) |
| --- | --- | --- |
| C-S | [SH] + SC1C[CH]CO1 | 303 |
| C-S | SC1C[CH]OC1 + [SH] | 297 |
| S-H | [S]C1COC(S)C1 + [H] | 368 |
| C-H | S[C]1COC(S)C1 + [H] | 388 |
| C-H | SC1[CH]OC(S)C1 + [H] | 393 |
| C-H | S[C]1CC(S)CO1 + [H] | 386 |
| S-H | [S]C1CC(S)CO1 + [H] | 368 |
| C-H | SC1[CH]C(S)OC1 + [H] | 403 |

**[N-]=[N+]=NC(=O)C1CC(C=O)CO1**

| bond | radicals formed | enthalpy of homolysis (kJ/mol) |
| --- | --- | --- |
| C-N | [N]=[N+]=[N-] + O=[C]C1CC(C=O)CO1 | 326 |
| C-C | [N-]=[N+]=N[C]=O + O=CC1C[CH]OC1 | 351 |
| C-C | [N-]=[N+]=NC(=O)C1C[CH]CO1 + [CH]=O | 340 |
| C-H | [N-]=[N+]=NC(=O)[C]1CC(C=O)CO1 + [H] | 347 |
| C-H | [N-]=[N+]=NC(=O)C1[CH]C(C=O)CO1 + [H] | 414 |
| C-H | [N-]=[N+]=NC(=O)C1C[C](C=O)CO1 + [H] | 371 |
| C-H | [N-]=[N+]=NC(=O)C1CC([C]=O)CO1 + [H] | 378 |
| C-H | [N-]=[N+]=NC(=O)C1CC(C=O)[CH]O1 + [H] | 395 |